Reaction thermochemistry, calculated (isolated molecules, 298.15 K, machine-learned potential, ±3 kJ/mol)

reaction: reaction enthalpy (kJ/mol); Gibbs energy of reaction (kJ/mol)
O=C(CO)c1cccc(Cl)c1 + O (water) → OCC(O)(O)c1cccc(Cl)c1: -23; 27
O=C(CO)c1cccc(Cl)c1 → O=CC(=O)c1cccc(Cl)c1 + [H][H] (hydrogen): 106; 68
O=C(CO)c1cccc(Cl)c1 + NO (hydroxylamine) → OCC(=NO)c1cccc(Cl)c1 + O (water): -32; -25
O=C(CO)c1cccc(Cl)c1 + CN (methylamine) → CN=C(CO)c1cccc(Cl)c1 + O (water): -3; 3
O=C(CO)c1cccc(Cl)c1 + CO (methanol) → COC(O)(CO)c1cccc(Cl)c1: -42; 14
O=C(CO)c1cccc(Cl)c1 + C#N (hydrogen cyanide) → N#CC(O)(CO)c1cccc(Cl)c1: -37; 11
O=C(CO)c1cccc(Cl)c1 + C (methane) → CC(=O)c1cccc(Cl)c1 + CO (methanol): 26; 16
O=C(CO)c1cccc(Cl)c1 + ClCl (chlorine) → O=C(c1cccc(Cl)c1)C(O)Cl + Cl (hydrogen chloride): -129; -125